# Isomers of C7H10O2, calculated (gas phase, 298.15 K, machine-learned potential, ±0.4 kcal/mol)

isomer,enthalpy above the lowest of these (kcal/mol)
C=CC[C@H]1CCOC1=O,0.0
C=C(C)C/C=C/C(=O)O,1.5
C#C[C@H](C)CCC(=O)O,15.1
C=C/C=C/C(=O)CCO,18.7
C=C[C@H]1C[C@@H]1C(=O)OC,19.7
CC#C[C@H](C)OC(C)=O,20.9
C#C[C@H](C)CC(=O)OC,26.4
C=COCC(=C)C(C)=O,27.8
C=C/C=C\[C@H](C=O)CO,28.0
C=C(C)CO/C=C/C=O,29.3
C=C/C=C/[C@H](O)OC=C,37.8
CC#CC/C(O)=C/CO,42.7